# Isomers of C14H18N4O3S (computed, gas phase, 298.15 K, machine-learned potential, ±0.9 kcal/mol)

| isomer | relative enthalpy (kcal/mol) |
| --- | --- |
| COc1[nH]cc(NCc2nc(C)c(O)cc2S)c1NC(C)=O | 0.0 |
| NC(=O)C(=O)N1CCCO[C@H]2NC[C@]21Nc1cccc(S)c1 | 1.6 |
| CO[C@H]1C[C@H](Cc2ccsc2)CN[C@H]1C(=O)Nc1conn1 | 36.0 |
| CC(=O)N[C@]1(/C=N/O)CCSC[C@]1(C=O)/C=N/c1ccc[nH]1 | 37.0 |